Geometry (computed, isolated molecules, Å, at the energy minimum):

**CC(=O)Nc1nncnc1C(=O)Nc1ccc(CO)[nH]1, C11H12N6O3**

32
C11H12N6O3
H 2.0590 0.1662 0.9671
C 1.7805 2.8323 1.5382
C 0.8463 -1.6725 -0.0442
H 1.4129 5.0022 1.9502
N -1.1666 -2.5232 -1.0881
H -1.5809 -5.2790 -0.7892
C -0.1337 3.8631 0.9185
H -2.7202 -5.3230 -2.1667
C -2.1211 -3.3890 -1.6395
O -0.7796 0.0591 -0.3684
C -1.2663 4.8011 0.6568
H -1.8338 4.4515 -0.2127
H 3.5076 -3.3595 0.6899
C 0.9590 1.9221 0.9184
N 1.8563 -4.1695 -0.2111
C 1.0771 4.0675 1.5374
N 1.1838 0.5706 0.6672
H 2.7594 2.6340 1.9386
O -3.1674 -2.8961 -1.9959
C 0.0965 -2.7397 -0.6106
O -0.8242 6.1330 0.4820
H -0.9732 -5.0268 -2.4018
C 0.3293 -0.2680 0.0636
N 2.0600 -1.8993 0.4187
C -1.8316 -4.8542 -1.7579
H -1.9529 4.8330 1.5021
N -0.1931 2.5455 0.5395
H -0.9361 2.0642 0.0590
N 0.6321 -3.9605 -0.6799
H -1.4759 -1.5570 -1.0266
H -0.1206 6.1221 -0.1706
C 2.5172 -3.1503 0.3159

Rotational constants (GHz): 0.663, 0.154, 0.126

**Cc1ccc2c(c1NC(=O)Nc1ccnnc1)[C@@H](/C=N/O)CSC2, C16H17N5O2S**

41
C16H17N5O2S
H 2.0282 3.7832 1.1780
H 0.9650 1.3256 3.4695
C 1.3724 3.0531 0.7228
H 0.8226 -5.8777 2.0806
C -2.4008 1.0350 -1.7496
C 1.0998 -4.9912 1.5268
C 0.4632 1.8052 -2.7454
N -2.7334 0.8972 -2.9687
S 0.7350 0.0554 -3.1424
H 2.2607 -2.1505 -0.5454
H 1.9479 3.5688 -1.2787
H 1.2809 2.3447 -3.2195
H -1.3529 -1.0953 -2.8421
H -0.2686 -3.6772 2.5708
H 1.4865 3.0070 3.3287
H -3.9735 1.5248 -4.2076
C -0.3176 1.1811 -0.4643
N 0.4258 -1.3919 1.1488
N -0.9511 0.3661 1.7450
C 1.3238 2.9364 -0.6612
H -1.7373 -0.3967 -0.3870
H -0.4733 2.1334 -3.1934
C 0.4846 -3.7728 1.8084
C -0.2182 1.2720 0.9289
C 0.4871 2.0049 -1.2623
C -0.5990 -0.7048 -2.1636
C 1.8908 -2.9498 0.0890
C 0.6229 2.2137 1.5398
C -1.2762 0.2315 -1.1515
H 0.8560 -0.7156 0.5374
C 0.7189 2.2950 3.0359
H -0.1470 -1.5394 -1.6302
O -1.1393 -1.6318 2.8070
H -0.2232 2.6191 3.4812
O -3.8116 1.7330 -3.2847
H -2.9325 1.7341 -1.1071
C -0.5866 -0.9470 1.9709
H -1.5021 0.7362 2.5019
N 2.4336 -4.1366 -0.1230
C 0.9008 -2.6940 1.0516
N 2.0377 -5.1843 0.6050

Rotational constants (GHz): 0.290, 0.165, 0.140

**Cc1ccc2c(c1NC(=O)Nc1ccnnc1)[C@@H](/C=N\O)CSC2, C16H17N5O2S**

41
C16H17N5O2S
H 0.6362 -1.6203 3.5428
O 1.0967 2.9374 0.3644
S -0.4611 -3.4309 2.4785
H -1.9224 0.7375 -3.4668
H -1.0403 1.8953 0.9314
N 5.2583 1.4675 -2.4638
H -3.0382 2.1020 2.7663
N -2.6524 0.3865 3.3813
H 2.7999 -0.6541 -2.3260
H 3.1089 3.2332 -0.5355
C -1.9383 -3.1388 1.4496
N -0.5861 1.4302 0.1597
N 4.5307 0.3643 -2.6592
H -2.0153 -1.4245 3.8614
C -2.0760 -2.3331 -0.9294
C -1.0900 0.1554 -0.2075
H -0.2027 0.2993 2.2343
C -1.3917 1.0284 -2.5634
H -2.2318 -1.5260 -2.9070
C -1.8535 -0.5884 3.1911
C -1.9431 -1.3324 -1.8827
O -2.3946 1.4453 2.4902
C 3.3269 0.2714 -2.1211
H 5.3723 3.3060 -1.6031
C -1.4709 -0.0680 -1.5395
C -1.7401 -2.0929 0.3980
H 1.0326 0.1493 -1.1136
C 0.2563 -1.7607 2.5315
H 1.0950 -1.7113 1.8391
H -1.8290 1.9475 -2.1768
C -0.7377 -0.6502 2.1814
C -1.2236 -0.8458 0.7623
C 3.4774 2.4131 -1.1264
C 0.6907 1.8807 -0.0762
H -2.1743 -4.0989 0.9957
H -2.7678 -2.8631 2.1014
H -0.3613 1.2576 -2.8382
H -2.4568 -3.3044 -1.2155
N 1.4527 1.0258 -0.8486
C 4.7356 2.4405 -1.7247
C 2.7292 1.2696 -1.3353

Rotational constants (GHz): 0.349, 0.136, 0.131

**O=[N+]([O-])[C@@H]1N[C@H]1CF, C3H5FN2O2**

13
C3H5FN2O2
H 1.7308 0.7743 -0.5098
H -1.1791 -0.9434 -1.6681
N 1.0601 0.0695 -0.8038
O 1.6669 0.9194 1.7274
H -0.3751 1.3896 0.1903
H -1.5890 0.7587 -1.9765
C -1.4030 0.0150 -1.2026
O 0.9421 -0.9337 2.6028
C -0.2723 0.4413 -0.3217
F -2.5528 -0.1141 -0.4458
N 1.0991 -0.1627 1.6742
H 0.3320 -1.6356 0.3613
C 0.5403 -0.5785 0.3724

Rotational constants (GHz): 4.054, 1.239, 1.079

**CC(C)(C)[C@@H]1COC(=O)[C@@H]1F, C8H13FO2**

24
C8H13FO2
C 0.8432 0.1682 -1.8378
C -1.4400 -0.5008 -1.0905
H 1.5727 -2.0315 -0.4003
O 0.4535 2.9536 2.7774
C 0.2001 1.9455 2.1912
C 0.2765 1.6972 0.6827
H 1.1041 2.2345 0.2301
H -2.0361 -1.0564 -0.3665
H -1.8322 0.5101 -1.1571
H -0.1599 -1.1579 2.2697
F -0.9024 2.1899 0.1362
C 0.5037 -1.9708 -0.6097
H -1.5735 -0.9854 -2.0583
H 1.9073 0.1985 -1.5958
H 0.3112 -2.5015 -1.5422
H -1.5361 -0.2431 1.6136
H -0.0302 -2.4940 0.1847
C 0.0463 -0.5156 -0.7279
H 0.7280 -0.3787 -2.7738
C 0.3582 0.1868 0.6042
C -0.4687 -0.2172 1.8251
O -0.2268 0.8161 2.7990
H 0.4970 1.1887 -2.0018
H 1.4041 -0.0363 0.8475

Rotational constants (GHz): 2.016, 0.783, 0.693